Vibrations (calculated, gas phase, harmonic)

**C[C@@H](O[C@@H]1C[C@H](F)C[C@@H](C(C)(C)C)C1)c1[nH]ncc1CCO, C17H29FN2O2**

Frequencies (harmonic, cm-1): 17, 23, 26, 54, 60, 73, 100, 112, 133, 146, 169, 182, 187, 206, 243, 250, 258, 264, 267, 276, 310, 328, 331, 353, 362, 374, 385, 399, 406, 439, 447, 463, 490, 499, 514, 534, 612, 636, 650, 710, 723, 740, 756, 796, 819, 843, 870, 883, 900, 902, 908, 939, 945, 950, 956, 959, 960, 971, 1007, 1032, 1038, 1045, 1051, 1061, 1072, 1094, 1109, 1114, 1124, 1129, 1149, 1153, 1182, 1188, 1212, 1224, 1232, 1244, 1262, 1273, 1282, 1296, 1309, 1315, 1342, 1347, 1355, 1362, 1367, 1378, 1388, 1392, 1393, 1400, 1403, 1405, 1407, 1410, 1416, 1424, 1427, 1432, 1457, 1463, 1474, 1483, 1488, 1490, 1492, 1498, 1498, 1500, 1515, 1517, 1518, 1528, 1538, 1619, 2982, 3004, 3017, 3022, 3027, 3028, 3030, 3034, 3036, 3042, 3043, 3046, 3072, 3086, 3090, 3099, 3100, 3101, 3102, 3105, 3107, 3110, 3118, 3119, 3123, 3141, 3238, 3630, 3800
Zero-point energy: 282.9 kcal/mol
Entropy at 298.15 K (vibrations below 60 cm^-1 counted as 60): 656.8 J/(mol K)
Rotational constants (GHz): 0.539, 0.135, 0.129

**C[C@@H](OC1CC1)OC(F)(F)F, C6H9F3O2**

Frequencies (harmonic, cm-1): 40, 49, 72, 118, 168, 194, 235, 292, 325, 404, 460, 461, 512, 538, 615, 636, 699, 759, 830, 833, 844, 923, 980, 998, 1021, 1050, 1076, 1089, 1140, 1164, 1175, 1197, 1201, 1212, 1249, 1274, 1335, 1376, 1406, 1436, 1443, 1461, 1495, 1499, 1513, 3055, 3064, 3151, 3152, 3158, 3160, 3177, 3242, 3257
Zero-point energy: 96.1 kcal/mol
Entropy at 298.15 K (vibrations below 60 cm^-1 counted as 60): 434.1 J/(mol K)
Rotational constants (GHz): 1.786, 0.732, 0.608

**C[C@@H](O[C@@H]1C[C@@H]2C[C@@H](C=O)CN[C@H]21)c1n[nH]c2ccccc12, C17H21N3O2**

Frequencies (harmonic, cm-1): 18, 30, 34, 56, 92, 99, 126, 144, 153, 176, 221, 223, 244, 252, 278, 295, 343, 370, 379, 389, 426, 433, 456, 463, 490, 527, 548, 565, 583, 596, 622, 632, 697, 706, 725, 757, 783, 788, 790, 821, 843, 859, 872, 913, 915, 931, 933, 959, 962, 984, 991, 1006, 1021, 1026, 1050, 1085, 1088, 1105, 1118, 1126, 1136, 1139, 1149, 1157, 1166, 1174, 1186, 1207, 1215, 1221, 1251, 1259, 1266, 1277, 1290, 1297, 1317, 1342, 1344, 1352, 1360, 1369, 1381, 1404, 1409, 1415, 1423, 1431, 1456, 1459, 1462, 1464, 1487, 1494, 1499, 1502, 1510, 1533, 1548, 1627, 1670, 1781, 2911, 2924, 2962, 3008, 3016, 3029, 3043, 3049, 3062, 3068, 3071, 3107, 3133, 3137, 3141, 3184, 3194, 3203, 3210, 3509, 3693
Zero-point energy: 227.6 kcal/mol
Entropy at 298.15 K (vibrations below 60 cm^-1 counted as 60): 587.4 J/(mol K)
Rotational constants (GHz): 0.525, 0.153, 0.142

**C[C@@H](O[C@@H]1C[C@H]2C[C@@H](C=O)CN[C@@H]21)c1n[nH]c2ccccc12, C17H21N3O2**

Frequencies (harmonic, cm-1): 22, 27, 46, 60, 77, 115, 121, 137, 166, 201, 215, 221, 235, 239, 275, 316, 333, 362, 372, 378, 414, 420, 433, 447, 487, 519, 526, 534, 592, 615, 635, 682, 705, 723, 757, 778, 783, 786, 790, 813, 849, 860, 874, 904, 916, 926, 938, 958, 960, 978, 993, 1011, 1025, 1028, 1043, 1058, 1083, 1103, 1118, 1130, 1136, 1145, 1153, 1162, 1173, 1184, 1190, 1204, 1222, 1234, 1263, 1270, 1275, 1278, 1285, 1297, 1305, 1330, 1354, 1362, 1368, 1388, 1392, 1396, 1410, 1412, 1420, 1422, 1439, 1458, 1462, 1466, 1485, 1494, 1496, 1502, 1507, 1533, 1546, 1627, 1670, 1777, 2902, 2904, 2938, 3005, 3041, 3045, 3049, 3055, 3072, 3074, 3076, 3097, 3132, 3135, 3145, 3184, 3195, 3204, 3211, 3492, 3692
Zero-point energy: 227.7 kcal/mol
Entropy at 298.15 K (vibrations below 60 cm^-1 counted as 60): 587.9 J/(mol K)
Rotational constants (GHz): 0.678, 0.139, 0.134

**C[C@@H](O[C@@H]1C[C@@H]2CC[C@@H]2N1)[N+](=O)[O-], C8H14N2O3**

Frequencies (harmonic, cm-1): 34, 44, 71, 90, 126, 166, 221, 256, 322, 324, 360, 384, 433, 528, 558, 628, 659, 673, 716, 733, 750, 809, 836, 846, 865, 893, 919, 957, 971, 973, 1009, 1034, 1068, 1084, 1096, 1140, 1146, 1174, 1201, 1211, 1218, 1232, 1258, 1276, 1279, 1306, 1328, 1340, 1347, 1362, 1392, 1397, 1412, 1427, 1447, 1472, 1482, 1496, 1498, 1503, 1617, 3060, 3062, 3070, 3079, 3083, 3096, 3103, 3108, 3123, 3125, 3141, 3147, 3164, 3577
Zero-point energy: 143.4 kcal/mol
Entropy at 298.15 K (vibrations below 60 cm^-1 counted as 60): 457.9 J/(mol K)
Rotational constants (GHz): 1.651, 0.517, 0.477